## Heats of reaction, computed (isolated molecules, 298.15 K, from a machine-learned potential, ±5 kJ/mol)

reaction	type	heat of reaction (kJ/mol)	ΔG (kJ/mol)	log10 K
CC(C)(C)C1(Oc2nnon2)CC(C(N)=O)CCC1CCO + C ⇌ CC(C)C + CC1(Oc2nnon2)CC(C(N)=O)CCC1CCO	exchange of groups with methane	-16.8	-32.8	5.7
CC(C)(C)C1(Oc2nnon2)CC(C(N)=O)CCC1CCO ⇌ C=CC1CCC(C(N)=O)CC1(Oc1nnon1)C(C)(C)C + O	loss of water	23.2	-23.0	4.0
CC(C)(C)C1(Oc2nnon2)CC(C(N)=O)CCC1CCO ⇌ CC(C)(C)C1(Oc2nnon2)CC(C(N)=O)CCC1CC=O + [H][H]	loss of hydrogen from the alcohol	69.7	31.8	-5.6
CC(C)(C)C1(Oc2nnon2)CC(C(N)=O)CCC1CCO + O ⇌ CC(C)(C)C1(Oc2nnon2)CC(C(=O)O)CCC1CCO + N	hydrolysis of the C(=O)-N bond	12.8	11.7	-2.0
CC(C)(C)C1(Oc2nnon2)CC(C(N)=O)CCC1CCO + C ⇌ CC1CCC(CCO)C(Oc2nnon2)(C(C)(C)C)C1 + NC=O	exchange of groups with methane	47.5	36.6	-6.4
CC(C)(C)C1(Oc2nnon2)CC(C(N)=O)CCC1CCO + ClCl ⇌ CC(C)(CCl)C1(Oc2nnon2)CC(C(N)=O)CCC1CCO + Cl	chlorination of a saturated carbon	-106.2	-104.6	18.3